## Enthalpies of isomers of C8H14O, computed (gas phase, 298.15 K, ±0.018 eV)

{"isomer": "OC[C@@H]1C[C@H]1C1CCC1", "delta_h_relative_to_the_lowest_isomer_listed_ev": 2.068}
{"isomer": "CC(C)[C@@H]1C[C@H]1/C=C\\O", "delta_h_relative_to_the_lowest_isomer_listed_ev": 1.551}
{"isomer": "C[C@@H]1CC[C@H]([C@H]2CO2)C1", "delta_h_relative_to_the_lowest_isomer_listed_ev": 1.405}
{"isomer": "C1CC([C@@H]2CCCO2)C1", "delta_h_relative_to_the_lowest_isomer_listed_ev": 1.398}
{"isomer": "C1CCC([C@@H]2CO2)CC1", "delta_h_relative_to_the_lowest_isomer_listed_ev": 1.224}
{"isomer": "C=C[C@@H]1CC[C@H](CO)C1", "delta_h_relative_to_the_lowest_isomer_listed_ev": 1.020}
{"isomer": "CC(=O)CC1CCCC1", "delta_h_relative_to_the_lowest_isomer_listed_ev": 0.210}
{"isomer": "CC(=O)C1CCCCC1", "delta_h_relative_to_the_lowest_isomer_listed_ev": 0.000}